Electron affinities of radicals, computed (gas phase, 298.15 K, machine-learned potential, ±0.02 eV)

| radical | anion | electron affinity (eV) |
| --- | --- | --- |
| COC(=O)[CH]C(N)CBr | COC(=O)[CH-]C(N)CBr | 2.216 |